Distorted molecules, computed positions (pm), displacements from the relaxed shape (pm), forces (nN, ±0.014) and work on the way back, half of force times distance (zJ). Atoms in the order of the SMILES, hydrogens last

## C#CC/C=N\C(=O)CS

Positions:
C1 235.8 222.8 -56.2
C2 171.4 163.3 20.6
C3 69.3 80.6 105.7
C4 -70.2 101.2 57.9
N5 -150.3 5.9 40.5
C6 -128.0 -123.4 53.4
O7 -110.1 -178.4 157.7
C8 -117.8 -201.2 -85.2
S9 35.8 -157.0 -176.3
H10 287.0 284.0 -119.5
H11 88.1 116.2 217.4
H12 103.8 -23.6 106.1
H13 -104.1 208.8 56.6
H14 -119.8 -308.8 -54.9
H15 -201.9 -179.0 -138.9
H16 -1.1 -32.3 -196.0

Displacements:
C1 4.3 -6.8 -3.4
C2 8.5 0.7 0.4
C3 -6.0 -2.2 0.0
C4 -1.5 -1.1 -7.2
N5 3.5 -5.7 0.2
C6 -6.1 1.1 -0.2
O7 -3.4 -0.5 -3.2
C8 -0.3 -2.5 -7.6
S9 0.9 2.1 -8.3
H10 -6.7 -3.9 -3.5
H11 2.0 0.7 8.0
H12 0.8 -1.3 5.0
H13 -2.4 3.4 0.7
H14 -6.1 -3.5 2.1
H15 2.3 -3.4 -0.1
H16 -1.6 2.0 6.1

Forces:
C1 2.251 2.281 -2.605
C2 -7.050 -5.880 6.222
C3 5.592 2.674 1.567
C4 0.341 1.714 1.873
N5 -2.560 4.589 -1.260
C6 2.614 -3.946 -3.704
O7 -0.255 -1.404 2.441
C8 2.619 -0.902 4.818
S9 -0.795 -1.376 0.895
H10 1.801 1.621 -1.915
H11 -1.407 -0.865 -3.499
H12 -0.650 0.341 -0.347
H13 0.210 -2.081 -0.606
H14 0.619 1.418 -0.889
H15 -3.158 0.809 -2.706
H16 -0.170 1.005 -0.286

Work:
C1 -2
C2 31
C3 20
C4 8
N5 18
C6 10
O7 3
C8 18
S9 6
H10 6
H11 16
H12 1
H13 4
H14 5
H15 5
H16 0

Sum of the work: 147 zJ. Energy above the relaxed shape: 150 zJ

## C#C/C=C\N[C@H](C=C)C(=O)O

Positions:
C1 97.8 -327.1 201.9
C2 72.6 -210.4 218.3
C3 42.0 -87.4 243.2
C4 16.7 19.9 163.2
N5 18.7 -10.8 30.9
C6 15.1 78.8 -62.4
C7 -110.9 136.2 -107.3
C8 -236.4 94.1 -50.3
C9 81.1 39.9 -197.8
O10 119.2 -72.8 -227.3
O11 102.7 142.1 -287.6
H12 117.0 -428.3 171.5
H13 37.1 -40.0 362.4
H14 -1.0 117.7 182.7
H15 71.4 -110.7 -13.4
H16 89.3 178.3 -33.6
H17 -127.7 234.0 -180.1
H18 -316.9 124.2 -74.1
H19 -235.7 11.0 2.4
H20 142.7 91.3 -382.1

Displacements:
C1 -0.4 -2.7 7.0
C2 -0.1 0.1 -8.6
C3 -0.4 -12.1 -13.9
C4 -6.5 4.5 4.3
N5 -10.6 1.0 5.4
C6 -7.8 -12.8 10.8
C7 6.0 -6.9 -6.6
C8 -9.9 2.9 -4.2
C9 -1.6 1.7 4.1
O10 2.5 2.8 -7.3
O11 10.2 7.6 7.4
H12 -3.6 -3.5 2.5
H13 2.9 4.2 2.4
H14 0.0 -0.2 -1.1
H15 9.3 -8.5 -8.6
H16 4.2 1.0 10.9
H17 -4.8 7.2 -10.9
H18 7.0 -7.6 -5.1
H19 -14.9 3.4 -19.7
H20 13.5 -1.5 -8.2

Forces:
C1 0.448 -2.058 -1.121
C2 1.499 -7.365 -1.499
C3 -2.797 14.669 10.280
C4 1.799 -8.507 -2.526
N5 2.842 -11.675 -0.481
C6 5.570 11.628 -8.187
C7 -11.722 3.908 0.729
C8 22.447 -0.475 -1.711
C9 2.992 -2.041 -2.146
O10 -1.370 1.620 1.683
O11 1.366 -3.821 -4.117
H12 -0.050 0.659 0.501
H13 0.492 -3.253 -4.922
H14 -0.928 4.075 1.935
H15 -3.232 5.590 3.610
H16 -2.661 -3.123 -1.074
H17 2.109 -4.372 3.041
H18 -16.435 7.379 -5.485
H19 0.369 -5.921 4.616
H20 -2.735 3.085 6.865

Work:
C1 1
C2 -6
C3 160
C4 30
N5 22
C6 140
C7 51
C8 108
C9 9
O10 6
O11 23
H12 0
H13 12
H14 1
H15 54
H16 13
H17 37
H18 72
H19 58
H20 49

Sum of the work: 841 zJ. Energy above the relaxed shape: 869 zJ

## CC(=O)/C=C/C=C/C=C\c1cccs1

Positions:
C1 -206.1 -357.2 179.7
C2 -301.2 -255.8 218.7
O3 -408.6 -283.2 273.4
C4 -279.4 -114.3 179.8
C5 -164.6 -70.1 117.8
C6 -141.0 57.0 78.9
C7 -28.6 108.1 24.6
C8 7.7 242.4 -11.4
C9 109.6 285.1 -76.3
C10 214.2 208.0 -143.6
C11 205.2 81.0 -214.9
C12 323.3 46.7 -261.8
C13 418.5 129.1 -245.7
S14 371.7 268.0 -160.9
H15 -237.9 -450.7 221.3
H16 -101.0 -338.4 229.2
H17 -188.5 -373.2 77.9
H18 -358.8 -38.2 207.1
H19 -88.5 -145.3 88.8
H20 -206.6 135.4 111.3
H21 50.9 32.8 -6.9
H22 -54.8 320.3 37.4
H23 120.9 393.2 -83.4
H24 100.7 31.5 -220.2
H25 329.5 -49.2 -327.9
H26 528.7 125.6 -275.7

Displacements:
C1 -1.2 3.5 -3.7
C2 4.5 -2.3 1.7
O3 1.1 -2.4 -1.0
C4 -2.0 -0.5 0.2
C5 0.6 2.7 0.6
C6 -2.5 -7.5 -3.5
C7 -3.6 4.1 3.7
C8 3.8 0.4 -1.9
C9 -0.5 -3.1 2.9
C10 3.1 -0.6 3.4
C11 4.2 -6.0 -4.1
C12 0.1 2.8 6.4
C13 -6.2 -4.2 2.6
S14 -0.2 -1.7 -0.7
H15 4.6 5.4 2.7
H16 8.1 1.0 -1.4
H17 0.0 -7.8 2.2
H18 -4.4 4.6 0.1
H19 0.4 0.1 -2.0
H20 7.5 -2.7 3.5
H21 1.2 3.4 -3.1
H22 10.3 5.1 6.7
H23 -1.6 -2.5 2.3
H24 -7.2 -1.8 -0.2
H25 -5.8 -0.9 -5.0
H26 1.5 -0.4 4.8

Forces:
C1 5.230 -1.731 4.049
C2 -4.127 3.192 -0.253
O3 1.620 -0.182 -0.218
C4 0.732 1.969 0.189
C5 -1.546 -7.108 1.001
C6 1.260 7.561 -0.190
C7 3.760 -4.034 -2.640
C8 -7.209 -0.500 5.582
C9 5.884 2.281 -3.905
C10 -1.901 -3.008 -1.821
C11 -9.861 5.258 6.028
C12 -1.515 -12.569 -7.613
C13 11.714 6.403 0.364
S14 0.082 0.518 0.626
H15 -0.462 -0.837 0.328
H16 -2.994 -0.201 -1.555
H17 0.089 0.428 -2.626
H18 1.515 -1.965 -0.487
H19 -0.712 0.658 0.518
H20 -1.533 0.179 0.121
H21 -1.596 1.275 0.855
H22 0.368 -0.794 -0.904
H23 0.196 -0.252 0.064
H24 3.630 0.989 -0.248
H25 0.491 2.819 2.235
H26 -3.110 -0.347 0.499

Work:
C1 14
C2 13
O3 -1
C4 1
C5 10
C6 30
C7 20
C8 19
C9 11
C10 5
C11 49
C12 42
C13 49
S14 1
H15 3
H16 11
H17 5
H18 8
H19 1
H20 6
H21 0
H22 3
H23 0
H24 14
H25 8
H26 1

Sum of the work: 321 zJ. Energy above the relaxed shape: 317 zJ